Geometry of N#Cc1cccc(CCS)c1, C9H9NS (calculated, gas phase, Å, at the energy minimum)

20
C9H9NS
C 0.062 -1.656 1.567
H -0.834 2.143 -1.355
N -0.085 -3.321 -2.963
H 0.425 0.316 2.331
H -0.271 -3.506 0.516
S -1.820 2.534 0.801
C -0.052 -2.451 0.436
H -0.070 -2.093 2.546
H -2.058 1.217 0.773
C 0.406 -0.511 -0.942
H 1.563 1.925 -0.689
C 0.344 -0.299 1.445
H -0.225 3.581 -0.548
H 1.120 2.173 0.998
C 0.007 -2.677 -2.004
C 0.518 0.289 0.192
H 0.541 -0.084 -1.927
C 0.775 1.763 0.050
C -0.467 2.529 -0.405
C 0.121 -1.871 -0.822

Rotational constants (GHz): 1.734, 0.525, 0.470